**Reaction enthalpies from bond strengths, computed (isolated molecules, 298.15 K, bond dissociation enthalpies in kJ/mol, machine-learned potential, ±2 kJ/mol)**

N#CCC(=O)OCC=O + S (hydrogen sulfide) → N#CCS + O=CCOC=O
Broken: C-C in N#CCC(=O)OCC=O 353.6, S-H in S (hydrogen sulfide) 380.5
Formed: C-S in N#CCS 269.4, C-H in O=CCOC=O 420.4
ΔH = 734.1 - 689.8 = 44.3 kJ/mol

N#CCC(=O)OCF + O (water) → N#CC(O)C(=O)OCF + [H][H] (hydrogen)
Broken: C-H in N#CCC(=O)OCF 380.0, O-H in O (water) 496.4
Formed: C-O in N#CC(O)C(=O)OCF 343.1, H-H in [H][H] (hydrogen) 435.4
ΔH = 876.4 - 778.5 = 97.9 kJ/mol

N#CCC(=O)OCO + ClCl (chlorine) → Cl (hydrogen chloride) + N#CC(Cl)C(=O)OCO
Broken: H-C in N#CCC(=O)OCO 380.6, Cl-Cl in ClCl (chlorine) 242.0
Formed: H-Cl in Cl (hydrogen chloride) 431.1, C-Cl in N#CC(Cl)C(=O)OCO 271.5
ΔH = 622.6 - 702.6 = -80.0 kJ/mol